**Calculated electron affinities of radicals (gas phase, 298.15 K, ±0.5 kcal/mol)**

radical,anion,electron affinity (kcal/mol)
N#C[CH]CS(=O)(=O)O,N#C[CH-]CS(=O)(=O)O,61.9
N#CC[CH]S(=O)(=O)O,N#CC[CH-]S(=O)(=O)O,63.6
N#CCCS([O])(=O)=O,N#CCCS(=O)(=O)[O-],116.9
O=C([N]C1CCCCCN1)NC12CCSC1Nc1[nH]ccc12,O=C([N-]C1CCCCCN1)NC12CCSC1Nc1[nH]ccc12,61.9
O=C(NC1CCCCC[N]1)NC12CCSC1Nc1[nH]ccc12,O=C(NC1CCCCC[N-]1)NC12CCSC1Nc1[nH]ccc12,39.1
O=C([N]C12CCSC1Nc1[nH]ccc12)NC1CCCCCN1,O=C([N-]C12CCSC1Nc1[nH]ccc12)NC1CCCCCN1,67.2
O=C(NC1CCCCCN1)NC12CCSC1[N]c1[nH]ccc12,O=C(NC1CCCCCN1)NC12CCSC1[N-]c1[nH]ccc12,38.8
O=C(NC1CCCCCN1)NC12CCSC1NC1=C2C=C[N]1,O=C(NC1CCCCCN1)NC12CCSC1Nc1[n-]ccc12,53.0
Cc1ccc(C=COCCC[O])cc1,Cc1ccc(C=COCCC[O-])cc1,52.6
COCOC(=O)[N]CN,COCOC(=O)[N-]CN,68.5
COCOC(=O)NC[NH],COCOC(=O)NC[NH-],36.2
CCC=CC(=O)[CH]S(C)(=O)=O,CCC=CC(=O)[CH-]S(C)(=O)=O,74.1
[CH2]S(=O)(=O)CC(=O)C=CCC,[CH2-]S(=O)(=O)CC(=O)C=CCC,57.2
[O]B(O)C1CCC1c1ccncc1,[O-]B(O)C1CCC1c1ccncc1,78.6
NCCC([O])CO,NCCC([O-])CO,59.5
NCCC(O)C[O],NCCC(O)C[O-],59.6
NCC(CCC[O])Cc1ccccc1,NCC(CCC[O-])Cc1ccccc1,52.5